Enthalpies of isomers, calculated (gas phase, 298.15 K):

C4H8BrP (±0.16 kcal/mol):

isomer: enthalpy above the lowest of these (kcal/mol)
- CP(C)/C=C/Br: 0.0
- CP(C)/C=C\Br: 1.0

C10H9N5O2S (±0.8 kcal/mol):

- NC(=O)c1cnccc1NC(=O)Nc1nccs1: 0.0
- O=S(=O)(Nc1cccc2[nH]nnc12)c1cc[nH]c1: 60.0

C8H17NO (±0.2 kcal/mol):

- CNC[C@@H](C)[C@@H]1CCCO1: 0.0
- CNC[C@@H](C)[C@H]1CCCO1: 0.8

C10H16F2 (±0.2 kcal/mol):

- C[C@@H]1C[C@@]2(C(F)F)CCCC[C@@H]12: 0.0
- C[C@@H]1C[C@]2(C(F)F)CCCC[C@@H]12: 11.5
- C[C@@H]1C[C@@]2(C(F)F)CCCC[C@H]12: 16.8
- C[C@@H]1C[C@]2(C(F)F)CCCC[C@H]12: 2.7

C9H15BO5 (±0.7 kcal/mol):

- CC(=O)COC(=O)OB(O)C1CCCC1: 0.0
- Cc1c(CCO)oc(B(O)O)c1CCO: 11.6

C6H9NO3 (±0.2 kcal/mol):

- CC(=O)N/C=C/OC(C)=O: 3.0
- CC(=O)N/C=C\OC(C)=O: 0.0